Calculated proton affinities (gas phase, 298.15 K, machine-learned potential, ±0.6 kcal/mol):

C#CCCOC(=O)OCC#CC:

ion formed: atom; proton affinity (kcal/mol)
- C#CCCOC(=[OH+])OCC#CC: O; 203.7
- C#CCC[OH+]C(=O)OCC#CC: O; 185.4
- C#CCCOC(=O)[OH+]CC#CC: O; 183.5

C#CCCOC(=O)OC[Si](C)(C)C:

- C#CCCOC(=[OH+])OC[Si](C)(C)C: O; 206.6
- C#CCC[OH+]C(=O)OC[Si](C)(C)C: O; 187.5
- C#CCCOC(=O)[OH+]C[Si](C)(C)C: O; 187.2

C#CCCOC(=O)OCc1ccc(C)cc1:

- C#CCCOC(=[OH+])OCc1ccc(C)cc1: O; 207.6
- C#CCC[OH+]C(=O)OCc1ccc(C)cc1: O; 188.4
- C#CCCOC(=O)[OH+]Cc1ccc(C)cc1: O; 186.9

C=C(C)COC(=O)OC:

- C=C(C)COC(=[OH+])OC: O; 201.7
- C=C(C)C[OH+]C(=O)OC: O; 181.9
- C=C(C)COC(=O)[OH+]C: O; 179.2